## Tautomeric equilibria (calculated, isolated molecules, 298.15 K, ±0.4 to 0.9 kcal/mol)

| tautomer A | tautomer B | ΔH (A to B) (kcal/mol) | ΔG (A to B) (kcal/mol) | B at equilibrium (%) |
| --- | --- | --- | --- | --- |
| CP(C)c1[nH]nnc1Cl | CP(C)c1n[nH]nc1Cl | -1.7 | -1.7 | 95 |
| CP(C)c1nn[nH]c1Cl | CP(C)c1n[nH]nc1Cl | -4.3 | -4.2 | >99 |
| CC(=O)OC=C(O)N(C)CF | CC(=O)OCC(=O)N(C)CF | -21.2 | -21.2 | >99 |
| C=C(O)OCC(=O)N(C)CF | CC(=O)OCC(=O)N(C)CF | -26.1 | -27.1 | >99 |
| C=C(O)OC=C(O)N(C)CF | CC(=O)OCC(=O)N(C)CF | -47.8 | -48.8 | >99 |
| NC(N)C(=O)OC=CO | NC(N)C(=O)OCC=O | -7.7 | -7.5 | >99 |
| N=C(N)C(O)OCC=O | NC(N)C(=O)OCC=O | -7.5 | -7.8 | >99 |
| N=C(N)C(O)OC=CO | NC(N)C(=O)OCC=O | -11.9 | -13.1 | >99 |
| NC(N)=C(O)OC=CO | NC(N)C(=O)OCC=O | -28.2 | -27.9 | >99 |
| N#CCOC(=O)NC=C(O)O | N#CCOC(=O)NCC(=O)O | -21.2 | -22.3 | >99 |
| N#CCOC(O)=NC=C(O)O | N#CCOC(=O)NCC(=O)O | -38.1 | -38.6 | >99 |
| N#CCOC(O)=NCC(=O)O | N#CCOC(=O)NCC(=O)O | -18.4 | -19.5 | >99 |
| OC(=NCF)NCC1CC1 | O=C(NCF)NCC1CC1 | -16.4 | -16.5 | >99 |
| OC(=NCC1CC1)NCF | O=C(NCF)NCC1CC1 | -18.1 | -18.6 | >99 |
| C=C(O)c1cc2ccc(N(C)C)cc2o1 | CC(=O)c1cc2ccc(N(C)C)cc2o1 | -11.7 | -12.3 | >99 |
| CC(C)C(C)(C1CCSC1)C(F)C(=O)N=c1[nH]cccc1Br | CC(C)C(C)(C1CCSC1)C(F)C(=O)Nc1ncccc1Br | -6.3 | -6.5 | >99 |
| CC(C)C(C)(C(F)=C(O)Nc1ncccc1Br)C1CCSC1 | CC(C)C(C)(C1CCSC1)C(F)C(=O)Nc1ncccc1Br | -14.4 | -13.9 | >99 |
| CC(C)C(C)(C(F)=C(O)N=c1[nH]cccc1Br)C1CCSC1 | CC(C)C(C)(C1CCSC1)C(F)C(=O)Nc1ncccc1Br | -30.6 | -30.0 | >99 |
| CC(C)C(C)(C1CCSC1)C(F)C(O)=Nc1ncccc1Br | CC(C)C(C)(C1CCSC1)C(F)C(=O)Nc1ncccc1Br | -6.4 | -6.9 | >99 |
| COCC(C)=[N+]([O-])O | COCC(C)[N+](=O)[O-] | -12.1 | -11.7 | >99 |